Conformers, calculated (isolated molecules, atoms numbered as in the SMILES, hydrogens last, from a machine-learned potential, ±0.4 kJ/mol)

**CCO[C@H]1CS[C@H]1NOCCO**

| conformer | shape | relative energy (kJ/mol) |
| --- | --- | --- |
| 1 | C1-C2-O3-C4 -170°; C2-O3-C4-C5 167°; S6-C7-N8-O9 -176°; C7-N8-O9-C10 -167°; N8-O9-C10-C11 54°; hydrogen bond O12-H···O3 1.92 Å | 0.0 |
| 2 | C1-C2-O3-C4 173°; C2-O3-C4-C5 172°; S6-C7-N8-O9 -67°; C7-N8-O9-C10 -109°; N8-O9-C10-C11 -63° | 4.2 |
| 3 | C1-C2-O3-C4 180°; C2-O3-C4-C5 173°; S6-C7-N8-O9 -64°; C7-N8-O9-C10 -133°; N8-O9-C10-C11 -177° | 8.7 |
| 4 | C1-C2-O3-C4 -81°; C2-O3-C4-C5 162°; S6-C7-N8-O9 -166°; C7-N8-O9-C10 -159°; N8-O9-C10-C11 91°; hydrogen bond O12-H···O3 1.93 Å | 9.9 |
| 5 | C1-C2-O3-C4 179°; C2-O3-C4-C5 72°; S6-C7-N8-O9 -68°; C7-N8-O9-C10 -108°; N8-O9-C10-C11 -59° | 11.5 |

**CCO[C@H]1CS[C@@H]1NOCCO**

| conformer | shape | relative energy (kJ/mol) |
| --- | --- | --- |
| 1 | C1-C2-O3-C4 -179°; C2-O3-C4-C5 79°; S6-C7-N8-O9 -73°; C7-N8-O9-C10 136°; N8-O9-C10-C11 -71° | 0.0 |
| 2 | C1-C2-O3-C4 176°; C2-O3-C4-C5 89°; S6-C7-N8-O9 -44°; C7-N8-O9-C10 -140°; N8-O9-C10-C11 73° | 4.2 |
| 3 | C1-C2-O3-C4 -178°; C2-O3-C4-C5 76°; S6-C7-N8-O9 69°; C7-N8-O9-C10 116°; N8-O9-C10-C11 -169° | 6.1 |
| 4 | C1-C2-O3-C4 85°; C2-O3-C4-C5 84°; S6-C7-N8-O9 -158°; C7-N8-O9-C10 -103°; N8-O9-C10-C11 149°; hydrogen bond O12-H···O3 2.03 Å | 6.4 |

**CCO[C@H]1CS[C@]2(C(C)C)CNC[C@H](Br)[C@H]12**

| conformer | shape | relative energy (kJ/mol) |
| --- | --- | --- |
| 1 | C1-C2-O3-C4 177°; C2-O3-C4-C5 78°; S6-C7-C8-C9 55° | 0.0 |
| 2 | C1-C2-O3-C4 176°; C2-O3-C4-C5 80°; S6-C7-C8-C9 -68° | 5.8 |
| 3 | C1-C2-O3-C4 82°; C2-O3-C4-C5 80°; S6-C7-C8-C9 170° | 12.2 |
| 4 | C1-C2-O3-C4 -71°; C2-O3-C4-C5 111°; S6-C7-C8-C9 170° | 12.2 |
| 5 | C1-C2-O3-C4 -171°; C2-O3-C4-C5 142°; S6-C7-C8-C9 -68° | 13.9 |

**CCO[C@H]1CS[C@]2(C(C)C)CNC[C@@H](Br)[C@H]12**

| conformer | shape | relative energy (kJ/mol) |
| --- | --- | --- |
| 1 | C1-C2-O3-C4 176°; C2-O3-C4-C5 72°; S6-C7-C8-C9 -53°; S6 on C7 equatorial; C8 on C7 axial; Br15 on C14 axial; C4 on C16 axial | 0.0 |
| 2 | C1-C2-O3-C4 82°; C2-O3-C4-C5 84°; S6-C7-C8-C9 -55°; S6 on C7 equatorial; C8 on C7 axial; Br15 on C14 axial; C4 on C16 axial | 4.5 |
| 3 | C1-C2-O3-C4 175°; C2-O3-C4-C5 72°; S6-C7-C8-C9 68°; S6 on C7 equatorial; C8 on C7 axial; Br15 on C14 axial; C4 on C16 axial | 5.1 |
| 4 | C1-C2-O3-C4 -97°; C2-O3-C4-C5 75°; S6-C7-C8-C9 71°; S6 on C7 equatorial; C8 on C7 axial; Br15 on C14 axial; C4 on C16 axial | 7.1 |
| 5 | C1-C2-O3-C4 81°; C2-O3-C4-C5 82°; S6-C7-C8-C9 67°; S6 on C7 equatorial; C8 on C7 axial; Br15 on C14 axial; C4 on C16 axial | 9.6 |